Reaction energies (calculated, isolated molecules, 298.15 K, machine-learned potential, ±2 kJ/mol)

| reaction | type | reaction enthalpy (kJ/mol) |
| --- | --- | --- |
| CN1CCOC(CO)C1 -> CN1CCOC(C=O)C1 + [H][H] | loss of hydrogen from the alcohol | 85 |
| CN1CCOC(Cl)C1 -> CN1C=COCC1 + Cl | loss of hydrogen chloride | 54 |